## Electron affinities of radicals, calculated (gas phase, 298.15 K, machine-learned potential, ±3 kJ/mol)

radical: anion; electron affinity (kJ/mol)
[CH2]C(=O)NCC=CCCN: [CH2-]C(=O)NCC=CCCN; 152.0
CC(=O)[N]CC=CCCN: CC(=O)[N-]CC=CCCN; 287.6
O=C[CH]NC(=O)CC=O: O=C[CH-]NC(=O)CC=O; 209.5
O=CC[N]C(=O)CC=O: O=CC[N-]C(=O)CC=O; 339.5
O=C[CH]C(=O)NCC=O: O=C[CH-]C(=O)NCC=O; 304.9
[CH2]C(=O)NCC(CN)C(=O)NCC(C)(C)C: [CH2-]C(=O)NCC(CN)C(=O)NCC(C)(C)C; 198.5
CC(=O)[N]CC(CN)C(=O)NCC(C)(C)C: CC(=O)[N-]CC(CN)C(=O)NCC(C)(C)C; 330.7
CC(=O)NC[C](CN)C(=O)NCC(C)(C)C: CC(=O)NC[C-](CN)C(=O)NCC(C)(C)C; 172.3
CC(=O)NCC(CN)C(=O)[N]CC(C)(C)C: CC(=O)NCC(CN)C(=O)[N-]CC(C)(C)C; 316.9
[CH2]S(=O)(=O)c1cccc(OCC(C)(C)C)c1: [CH2-]S(=O)(=O)c1cccc(OCC(C)(C)C)c1; 229.6
[CH2]C(=O)c1c(B(O)OP(C)C)noc1S(C)(=O)=O: [CH2-]C(=O)c1c(B(O)OP(C)C)noc1S(C)(=O)=O; 307.3
CC(=O)c1c(B([O])OP(C)C)noc1S(C)(=O)=O: CC(=O)c1c(B([O-])OP(C)C)noc1S(C)(=O)=O; 416.6
[CH2]S(=O)(=O)c1onc(B(O)OP(C)C)c1C(C)=O: [CH2-]S(=O)(=O)c1onc(B(O)OP(C)C)c1C(C)=O; 332.1